Computed conformers (gas phase, atoms numbered as in the SMILES, hydrogens last, ±0.1 kcal/mol)

C1CC[C@@H]2C[C@@H]3SCSC[C@]23CC1

conformer	shape	relative energy (kcal/mol)
1	differs in other angles	0.00
2	differs in other angles	2.08
3	differs in other angles	2.97
4	differs in other angles	3.57
5	differs in other angles	3.84

C1CC[C@@H]2C[C@H]3SCSC[C@@]23CC1

conformer	shape	relative energy (kcal/mol)
1	differs in other angles	0.00
2	differs in other angles	1.09
3	differs in other angles	1.73
4	C5 on C6 axial; C12 on C11 axial; C4 on C11 axial	2.75
5	differs in other angles	2.86

C1CC[C@@H]2C[C@H]3SCSC[C@]23CC1

conformer	shape	relative energy (kcal/mol)
1	C5 on C6 equatorial; C12 on C11 axial; C4 on C11 equatorial	0.00
2	differs in other angles	1.48
3	C5 on C6 equatorial; C12 on C11 axial; C4 on C11 equatorial	2.62
4	differs in other angles	3.18

c1ccc(Cc2ccc[nH]2)cc1

conformer	shape	relative energy (kcal/mol)
1	C3-C4-C5-C6 -63°; C4-C5-C6-C7 138°	0.00
2	C3-C4-C5-C6 103°; C4-C5-C6-C7 -6°	1.13
3	C3-C4-C5-C6 103°; C4-C5-C6-C7 -74°	2.08